Computed tautomeric equilibria (gas phase, 298.15 K, ±0.5 kcal/mol)

| tautomer A | tautomer B | ΔH (A to B) (kcal/mol) | ΔG (A to B) (kcal/mol) | B at equilibrium (%) |
| --- | --- | --- | --- | --- |
| O=C(O)CNC(=O)OCCc1ccccc1 | O=C(O)CN=C(O)OCCc1ccccc1 | 19.4 | 19.4 | <1 |
| O=C(O)CNC(=O)OCCc1ccccc1 | OC(O)=CN=C(O)OCCc1ccccc1 | 38.8 | 38.2 | <1 |
| O=C(O)CNC(=O)OCCc1ccccc1 | O=C(NC=C(O)O)OCCc1ccccc1 | 21.0 | 21.4 | <1 |
| O=C(O)CNC(=O)OCCl | OC(O)=CN=C(O)OCCl | 37.7 | 37.8 | <1 |
| O=C(O)CNC(=O)OCCl | O=C(NC=C(O)O)OCCl | 20.5 | 21.2 | <1 |
| O=C(O)CNC(=O)OCCl | O=C(O)CN=C(O)OCCl | 20.2 | 20.9 | <1 |
| O=C(O)CNC(=O)OCO | O=C(O)CN=C(O)OCO | 19.8 | 20.2 | <1 |
| O=C(O)CNC(=O)OCO | O=C(NC=C(O)O)OCO | 20.8 | 21.8 | <1 |
| O=C(O)CNC(=O)OCO | OCOC(O)=NC=C(O)O | 38.6 | 38.8 | <1 |
| O=C(O)CNC(=O)OC[N+](=O)[O-] | O=C(O)CN=C(O)OC=[N+]([O-])O | 38.4 | 37.9 | <1 |
| O=C(O)CNC(=O)OC[N+](=O)[O-] | O=C(O)CNC(=O)OC=[N+]([O-])O | 17.8 | 17.3 | <1 |
| O=C(O)CNC(=O)OC[N+](=O)[O-] | [O-][N+](O)=COC(O)=NC=C(O)O | 56.1 | 55.5 | <1 |
| O=C(O)CNC(=O)OC[N+](=O)[O-] | O=C(NC=C(O)O)OC[N+](=O)[O-] | 21.6 | 22.5 | <1 |
| O=C(O)COC(=O)NCC(F)(F)F | O=C(O)COC(O)=NCC(F)(F)F | 17.9 | 18.2 | <1 |
| O=C(O)COC(=O)NCC(F)(F)F | OC(O)=COC(O)=NCC(F)(F)F | 41.6 | 42.1 | <1 |
| O=C(O)COC(=O)NCC(F)(F)F | O=C(NCC(F)(F)F)OC=C(O)O | 24.5 | 25.0 | <1 |
| O=C(O)COC(=O)NCC1CC1 | O=C(NCC1CC1)OC=C(O)O | 24.1 | 24.2 | <1 |
| O=C(O)COC(=O)NCC1CC1 | OC(O)=COC(O)=NCC1CC1 | 42.9 | 43.8 | <1 |
| O=C(O)COC(=O)NCC1CC1 | O=C(O)COC(O)=NCC1CC1 | 19.4 | 20.0 | <1 |
| O=C(O)COC(=O)NCCl | O=C(O)COC(O)=NCCl | 19.6 | 20.0 | <1 |
| O=C(O)COC(=O)NCCl | O=C(NCCl)OC=C(O)O | 24.3 | 24.8 | <1 |
| O=C(O)COC(=O)NCCl | OC(O)=COC(O)=NCCl | 42.9 | 43.4 | <1 |
| O=C(O)COC(=O)NCF | OC(O)=COC(O)=NCF | 43.7 | 43.9 | <1 |
| O=C(O)COC(=O)NCF | O=C(NCF)OC=C(O)O | 25.1 | 25.6 | <1 |
| O=C(O)COC(=O)NCF | O=C(O)COC(O)=NCF | 18.9 | 19.2 | <1 |
| O=C(O)COC(=O)NCO | O=C(O)COC(O)=NCO | 19.3 | 19.2 | <1 |
| O=C(O)COC(=O)NCO | OCN=C(O)OC=C(O)O | 42.6 | 43.1 | <1 |
| O=C(O)COC(=O)NCO | O=C(NCO)OC=C(O)O | 26.3 | 25.9 | <1 |
| O=C(O)COC(=O)NCc1ccccc1 | O=C(O)COC(O)=NCc1ccccc1 | 20.3 | 20.8 | <1 |
| O=C(O)COC(=O)NCc1ccccc1 | OC(O)=COC(O)=NCc1ccccc1 | 45.6 | 46.0 | <1 |
| O=C(O)COC(=O)NCc1ccccc1 | O=C(NCc1ccccc1)OC=C(O)O | 24.8 | 25.0 | <1 |
| O=CCNC(=O)OCC(=O)O | O=CCNC(=O)OC=C(O)O | 24.2 | 24.6 | <1 |
| O=CCNC(=O)OCC(=O)O | O=C(O)COC(O)=NC=CO | 21.7 | 22.3 | <1 |
| O=CCNC(=O)OCC(=O)O | O=C(NC=CO)OC=C(O)O | 31.9 | 31.4 | <1 |
| O=CCNC(=O)OCC(=O)O | O=CCN=C(O)OCC(=O)O | 20.7 | 21.9 | <1 |
| O=CCNC(=O)OCC=O | OC=CN=C(O)OC=CO | 30.8 | 31.9 | <1 |
| O=CCNC(=O)OCC=O | O=CCN=C(O)OC=CO | 26.6 | 26.8 | <1 |
| O=CCNC(=O)OCC=O | O=CCNC(=O)OC=CO | 6.6 | 6.4 | <1 |
| O=CCNC(=O)OCC=O | O=CCOC(=O)NC=CO | 5.1 | 5.8 | <1 |